## Computed conformers (isolated molecules, atoms numbered as in the SMILES, hydrogens last, ±0.1 kcal/mol)

### Cc1cc([Si](C)(C)C)c(S(=O)(=O)c2ccsc2)nc1NN

| conformer | shape | ΔE (kcal/mol) |
| --- | --- | --- |
| 1 | C3-C4-Si5-C6 102°; C4-C9-S10-O11 37°; C9-S10-C13-C14 -75°; N18-C19-N20-N21 14°; C19-N20-N21-H39 26° | 0.00 |
| 2 | C3-C4-Si5-C6 -120°; C4-C9-S10-O11 -114°; C9-S10-C13-C14 87°; N18-C19-N20-N21 -14°; C19-N20-N21-H39 81° | 0.12 |
| 3 | C3-C4-Si5-C6 117°; C4-C9-S10-O11 -9°; C9-S10-C13-C14 75°; N18-C19-N20-N21 13°; C19-N20-N21-H39 -85° | 0.15 |
| 4 | C3-C4-Si5-C6 -116°; C4-C9-S10-O11 -4°; C9-S10-C13-C14 -85°; N18-C19-N20-N21 14°; C19-N20-N21-H39 29° | 0.18 |

### COCC(C)(C)C=O

| conformer | shape | ΔE (kcal/mol) |
| --- | --- | --- |
| 1 | C1-O2-C3-C4 -180°; O2-C3-C4-C5 61°; C3-C4-C7-O8 -1° | 0.00 |
| 2 | C1-O2-C3-C4 -180°; O2-C3-C4-C5 -180°; C3-C4-C7-O8 -114° | 0.35 |
| 3 | C1-O2-C3-C4 179°; O2-C3-C4-C5 -65°; C3-C4-C7-O8 121° | 0.87 |
| 4 | C1-O2-C3-C4 75°; O2-C3-C4-C5 46°; C3-C4-C7-O8 134° | 1.77 |

### NCn1nnc2nnccc21

| conformer | shape | ΔE (kcal/mol) |
| --- | --- | --- |
| 1 | H12-N1-C2-N3 -60°; N1-C2-N3-N4 -85° | 0.00 |
| 2 | H12-N1-C2-N3 -78°; N1-C2-N3-N4 125° | 0.85 |

### OCC[C@@H]1C[C@H]2SCNC[C@@H](COc3ccccc3)[C@@H]2CS1

| conformer | shape | ΔE (kcal/mol) |
| --- | --- | --- |
| 1 | H23-O1-C2-C3 59°; O1-C2-C3-C4 -75°; C2-C3-C4-C5 -168°; C10-C11-C12-O13 66°; C11-C12-O13-C14 -177° | 0.00 |
| 2 | H23-O1-C2-C3 -85°; O1-C2-C3-C4 52°; C2-C3-C4-C5 174°; C10-C11-C12-O13 -59°; C11-C12-O13-C14 176°; C3 on C4 axial; S7 on C6 equatorial; C11 on C20 equatorial | 0.60 |
| 3 | H23-O1-C2-C3 -64°; O1-C2-C3-C4 -63°; C2-C3-C4-C5 -77°; C10-C11-C12-O13 63°; C11-C12-O13-C14 178° | 1.77 |
| 4 | H23-O1-C2-C3 59°; O1-C2-C3-C4 -178°; C2-C3-C4-C5 -62°; C10-C11-C12-O13 62°; C11-C12-O13-C14 177° | 2.05 |
| 5 | H23-O1-C2-C3 174°; O1-C2-C3-C4 179°; C2-C3-C4-C5 -167°; C10-C11-C12-O13 -56°; C11-C12-O13-C14 179°; C3 on C4 axial; S7 on C6 equatorial; C11 on C20 equatorial | 2.84 |